# Computed geometry and vibrations (gas phase, Å, at the energy minimum)

## [N-]=[N+]=C[C@H]1CCC[C@H]([N+](=O)[O-])C1, C7H11N3O2

23
C7H11N3O2
C -0.158 -0.131 1.636
H 2.307 0.363 -0.744
H -0.608 0.861 1.706
C 0.393 -0.430 -1.238
C 0.847 1.900 -0.500
H -1.507 0.472 -0.727
N 0.926 3.362 1.447
O -2.817 -0.896 -2.099
H 1.868 0.627 1.712
H 0.365 -0.053 -2.262
H -2.046 -1.068 1.131
H -0.628 -2.044 0.747
N 0.898 2.700 0.517
H 1.731 -1.012 1.113
C 1.285 0.461 -0.367
H -0.131 -0.535 2.648
C 1.261 -0.027 1.084
C -1.016 -0.496 -0.669
C -1.024 -1.027 0.755
O -1.502 -2.558 -1.642
H 0.805 -1.440 -1.266
N -1.848 -1.391 -1.542
H 0.598 2.362 -1.441

Vibrational wavenumbers, cm⁻¹: 18, 44, 83, 151, 170, 193, 258, 284, 323, 368, 407, 416, 487, 532, 535, 578, 691, 729, 756, 803, 845, 884, 908, 935, 941, 1004, 1030, 1060, 1084, 1119, 1139, 1169, 1202, 1227, 1258, 1291, 1303, 1338, 1348, 1354, 1382, 1388, 1394, 1403, 1417, 1425, 1493, 1497, 1500, 1515, 1608, 2120, 3012, 3040, 3044, 3048, 3050, 3085, 3094, 3098, 3103, 3125, 3226
Zero-point energy: 492.5 kJ/mol
Entropy at 298.15 K (vibrations below 60 cm^-1 counted as 60): 437.0 J/(mol K)
Rotational constants (GHz): 1.900, 0.552, 0.520

## [N-]=[N+]=C[C@H]1CCC[C@H](c2ccccc2)C1, C13H16N2

31
C13H16N2
C -0.396 -2.834 3.129
H -1.243 -0.805 -1.264
C 1.149 1.496 -2.270
C -0.194 0.761 -2.342
C -1.185 -0.800 2.108
C -0.007 0.265 0.153
H 2.392 2.553 -0.863
H 1.177 2.288 -3.022
H -0.775 1.013 0.372
C -0.126 -0.813 1.201
H -2.151 -1.770 3.759
H 1.626 -1.896 0.580
H 2.143 0.247 0.001
H 0.476 -1.071 -1.462
H -1.341 2.688 -2.797
N -3.309 1.219 -0.946
C 1.415 2.067 -0.882
H -0.499 -3.612 3.872
N -2.396 1.488 -1.579
C -1.322 -1.800 3.065
C -1.325 1.756 -2.254
C 1.348 0.976 0.181
C 0.796 -1.860 1.274
H -1.913 0.001 2.057
H 0.671 2.836 -0.657
H 1.520 1.395 1.174
C -0.273 -0.303 -1.246
H -0.250 0.253 -3.311
C 0.664 -2.861 2.229
H 1.940 0.786 -2.527
H 1.388 -3.663 2.270

Vibrational wavenumbers, cm⁻¹: 27, 56, 59, 90, 135, 178, 217, 267, 272, 296, 371, 380, 411, 421, 465, 480, 531, 535, 570, 616, 628, 709, 715, 768, 788, 824, 858, 869, 888, 905, 921, 931, 983, 987, 1004, 1004, 1020, 1051, 1064, 1076, 1096, 1114, 1134, 1169, 1172, 1201, 1202, 1207, 1231, 1244, 1290, 1302, 1330, 1340, 1344, 1354, 1369, 1379, 1387, 1395, 1407, 1422, 1486, 1488, 1489, 1494, 1506, 1533, 1632, 1653, 2114, 3000, 3019, 3024, 3029, 3031, 3036, 3069, 3074, 3078, 3084, 3168, 3171, 3185, 3194, 3206, 3225
Zero-point energy: 696.5 kJ/mol
Entropy at 298.15 K (vibrations below 60 cm^-1 counted as 60): 478.1 J/(mol K)
Rotational constants (GHz): 1.059, 0.398, 0.325

## [N-]=[N+]=CC1CCCCC1, C7H12N2

21
C7H12N2
H 1.463 -1.763 0.231
H 1.223 -1.633 -2.225
H -2.317 -0.113 -0.312
C 0.980 0.287 0.650
H -1.142 1.022 -0.955
H 2.618 -0.616 -0.421
C 1.553 -0.791 -0.263
N -0.517 2.254 1.973
H 1.498 0.293 1.610
N 0.038 3.241 2.130
C -1.108 1.116 1.793
H 1.145 1.268 0.192
H -1.203 -1.037 -2.344
C -0.679 -1.038 -1.388
H -2.082 1.026 2.246
H -0.851 -2.018 -0.933
H 0.982 0.103 -2.131
C -1.249 0.044 -0.477
H -0.653 -0.890 1.352
C -0.518 0.085 0.869
C 0.818 -0.838 -1.598

Vibrational wavenumbers, cm⁻¹: 9, 111, 177, 234, 281, 333, 374, 406, 440, 474, 515, 530, 697, 789, 800, 862, 889, 904, 936, 978, 1042, 1053, 1071, 1094, 1124, 1171, 1201, 1215, 1267, 1291, 1304, 1330, 1336, 1368, 1378, 1388, 1390, 1403, 1424, 1486, 1491, 1493, 1498, 1511, 2114, 3002, 3016, 3018, 3022, 3023, 3026, 3072, 3076, 3078, 3078, 3084, 3229
Zero-point energy: 483.9 kJ/mol
Entropy at 298.15 K (vibrations below 60 cm^-1 counted as 60): 381.1 J/(mol K)
Rotational constants (GHz): 3.371, 1.019, 0.881

## [N-]=[N+]=NC(=O)[C@H]1CCC[C@H](Cc2ccccc2)C1, C14H17N3O

35
C14H17N3O
C 0.166 -1.640 2.793
H -2.642 2.759 -2.361
C -1.926 0.859 -1.672
N 0.330 4.316 1.564
C -1.051 -0.208 -1.885
H 1.207 0.239 -0.515
H 2.807 0.115 1.373
C 1.115 -0.545 0.236
C -1.955 1.943 -2.541
C -0.344 -0.946 0.426
H -0.892 -0.077 0.814
H -0.438 -2.181 -1.334
H -2.592 0.838 -0.819
C -0.994 -1.345 -0.901
H -1.127 2.818 -4.321
H -1.483 -2.357 1.595
C 1.607 -1.163 2.634
H 1.984 -0.786 3.584
C -0.234 0.918 -3.869
H 0.427 0.935 -4.724
C -1.106 1.977 -3.643
N 0.757 3.303 1.328
H 0.474 -0.985 -3.174
C 1.165 1.228 2.009
N 1.249 2.212 0.975
H 2.237 -2.007 2.343
C -0.440 -2.064 1.459
C 1.748 -0.091 1.556
H 0.134 -2.468 3.502
H -0.432 -0.833 3.220
H 0.090 -2.943 1.072
H -2.006 -1.706 -0.699
C -0.209 -0.164 -2.994
H 1.673 -1.414 -0.128
O 0.701 1.463 3.097

Vibrational wavenumbers, cm⁻¹: 24, 25, 34, 54, 70, 114, 126, 164, 206, 239, 269, 271, 325, 351, 373, 411, 430, 457, 460, 504, 530, 575, 591, 599, 629, 651, 712, 757, 782, 808, 826, 856, 860, 863, 874, 907, 926, 940, 964, 980, 987, 1004, 1019, 1050, 1060, 1069, 1085, 1097, 1111, 1124, 1140, 1164, 1173, 1190, 1199, 1221, 1230, 1234, 1265, 1294, 1305, 1322, 1336, 1346, 1356, 1369, 1372, 1387, 1390, 1406, 1410, 1482, 1484, 1486, 1494, 1500, 1508, 1533, 1632, 1654, 1762, 2210, 2986, 3007, 3021, 3025, 3030, 3041, 3046, 3064, 3071, 3092, 3100, 3104, 3165, 3169, 3185, 3194, 3206
Zero-point energy: 768.6 kJ/mol
Entropy at 298.15 K (vibrations below 60 cm^-1 counted as 60): 533.8 J/(mol K)
Rotational constants (GHz): 0.553, 0.327, 0.236

## [N-]=[N+]=NC(=O)[C@H]1CCC[C@@H](Cc2ccccc2)C1, C14H17N3O

35
C14H17N3O
C 1.679 1.239 -2.365
C 1.308 1.458 -0.924
C -0.605 2.248 1.152
H 0.306 -4.090 2.624
H -1.461 2.578 0.555
C -1.815 -2.275 -0.034
N 2.660 -0.212 -3.733
C -0.778 -4.291 0.782
H -2.395 0.220 0.531
H 0.482 0.438 1.499
H -1.889 0.148 2.211
H -0.742 0.886 -1.248
H -0.882 2.372 2.201
H -1.934 -4.175 -1.023
H 2.145 1.105 -0.314
H 1.436 2.839 1.475
H 0.384 4.162 1.009
C -1.574 -0.077 1.190
C -0.344 0.773 0.860
C 0.606 3.112 0.817
H 0.305 -0.459 -0.796
C -1.327 -1.555 1.054
H -0.567 -5.346 0.677
C 0.085 0.590 -0.593
N 2.403 0.016 -2.531
C -0.561 -2.229 2.008
O 1.386 1.960 -3.285
H -2.412 -1.767 -0.781
H 0.238 3.271 -1.303
H 1.914 3.525 -0.860
N 2.932 -0.490 -4.787
H -0.182 -1.685 2.865
C 1.030 2.927 -0.635
C -0.287 -3.584 1.875
C -1.545 -3.633 -0.172

Vibrational wavenumbers, cm⁻¹: 22, 24, 37, 58, 70, 96, 144, 149, 168, 229, 254, 283, 296, 334, 361, 411, 422, 431, 464, 492, 512, 550, 587, 595, 629, 711, 715, 759, 782, 813, 827, 854, 859, 879, 892, 922, 925, 939, 968, 977, 987, 1004, 1019, 1050, 1058, 1076, 1091, 1096, 1113, 1125, 1137, 1169, 1174, 1198, 1201, 1217, 1234, 1237, 1290, 1294, 1308, 1312, 1333, 1348, 1354, 1357, 1370, 1385, 1392, 1400, 1416, 1485, 1487, 1490, 1495, 1497, 1509, 1533, 1632, 1654, 1768, 2208, 2995, 3009, 3014, 3022, 3026, 3040, 3046, 3066, 3073, 3081, 3087, 3094, 3165, 3170, 3185, 3194, 3207
Zero-point energy: 768.1 kJ/mol
Entropy at 298.15 K (vibrations below 60 cm^-1 counted as 60): 540.5 J/(mol K)
Rotational constants (GHz): 0.507, 0.270, 0.192

## [N-]=[N+]=NC(=O)[C@H]1CCC[C@H]([N+](=O)[O-])C1, C7H10N4O3

24
C7H10N4O3
C -0.762 0.372 1.048
C 0.988 -0.673 -0.454
H 1.555 -1.085 0.383
O 1.461 2.366 -2.369
N -3.197 -4.176 1.143
H 1.795 1.391 1.248
H 2.638 0.641 -0.897
O 0.308 0.574 -2.740
N -2.760 -3.197 0.809
H 1.626 2.688 0.070
H -1.087 -0.351 -0.944
C -0.946 -2.007 0.348
C -0.243 1.753 0.663
C 1.562 0.701 -0.740
C 1.248 1.710 0.357
O -0.224 -2.936 0.613
N -2.368 -2.072 0.428
N 1.060 1.256 -2.061
H -0.431 2.461 1.469
C -0.489 -0.637 -0.077
H -1.830 0.405 1.258
H -0.259 0.035 1.959
H -0.789 2.119 -0.211
H 1.147 -1.336 -1.301

Vibrational wavenumbers, cm⁻¹: 30, 36, 57, 95, 122, 129, 203, 228, 277, 299, 338, 379, 430, 459, 512, 519, 578, 584, 618, 695, 766, 781, 828, 859, 880, 901, 913, 929, 960, 1018, 1065, 1078, 1112, 1125, 1155, 1181, 1219, 1223, 1272, 1304, 1327, 1336, 1350, 1371, 1377, 1386, 1396, 1405, 1423, 1475, 1487, 1499, 1508, 1603, 1764, 2213, 3021, 3033, 3051, 3060, 3074, 3094, 3097, 3103, 3124, 3125
Zero-point energy: 489.6 kJ/mol
Entropy at 298.15 K (vibrations below 60 cm^-1 counted as 60): 471.2 J/(mol K)
Rotational constants (GHz): 1.642, 0.354, 0.334